Distorted molecules, calculated positions (Å) and forces (meV/Å, ±9). Atoms in the order of the SMILES, hydrogens last

CC(=O)CC[C@H](S)Br

Energy above the relaxed shape: 2595 meV

{"atoms": ["C", "C", "O", "C", "C", "C", "S", "Br", "H", "H", "H", "H", "H", "H", "H", "H", "H"],
 "positions": [[-0.395, 2.718, 0.352], [0.301, 1.575, 0.03], [1.471, 1.215, 0.014], [-0.606, 0.288, -0.541], [0.028, -1.047, -0.741], [0.553, -1.588, 0.556], [1.477, -3.259, 0.328], [-0.698, -1.802, 1.875], [0.378, 3.337, 0.535], [-0.945, 2.898, -0.409], [-1.159, 2.449, 1.293], [-1.445, 0.221, 0.157], [-0.952, 0.526, -1.463], [0.908, -0.968, -1.436], [-0.6, -1.904, -1.094], [1.348, -0.958, 0.86], [0.41, -3.925, -0.267]],
 "forces": [[-979.0, -1470.0, 7193.0], [1311.0, -9669.0, -2912.0], [52.0, 2523.0, 890.0], [-124.0, 1312.0, 2891.0], [1346.0, -1360.0, 1.0], [2514.0, -1927.0, -1509.0], [-1396.0, 653.0, -568.0], [-1561.0, 30.0, 1559.0], [1655.0, 3324.0, 1132.0], [-3836.0, 1938.0, -4933.0], [2232.0, 962.0, -2294.0], [-203.0, -112.0, -277.0], [-1482.0, 1381.0, -2767.0], [-786.0, -89.0, 597.0], [-209.0, 1356.0, -342.0], [614.0, 537.0, 802.0], [854.0, 611.0, 537.0]]}

Bond to hydrogen, length, relaxed length, force on H away from its neighbour:
C1–H9 1.007 1.085 3519
C1–H10 0.956 1.089 6498
C1–H11 1.242 1.092 -3320
C4–H12 1.093 1.091 -14
C4–H13 1.013 1.093 3349
C5–H14 1.124 1.090 -991
C5–H15 1.120 1.091 -813
C6–H16 1.059 1.085 1011
S7–H17 1.391 1.339 -1177

CC(=O)OCC(=O)/C=C(\O)Cc1ccccc1

Energy above the relaxed shape: 384 meV

{"atoms": ["C", "C", "O", "O", "C", "C", "O", "C", "C", "O", "C", "C", "C", "C", "C", "C", "C", "H", "H", "H", "H", "H", "H", "H", "H", "H", "H", "H", "H", "H", "H"],
 "positions": [[4.719, -2.704, 1.745], [3.597, -1.723, 1.618], [2.82, -1.416, 2.481], [3.555, -1.203, 0.368], [2.421, -0.397, 0.115], [1.163, -1.232, -0.04], [1.229, -2.462, 0.01], [-0.065, -0.509, -0.254], [-1.237, -1.183, -0.395], [-1.311, -2.506, -0.354], [-2.578, -0.543, -0.605], [-2.556, 0.956, -0.677], [-2.679, 1.723, 0.479], [-2.629, 3.112, 0.418], [-2.455, 3.748, -0.806], [-2.345, 2.943, -1.87], [-2.383, 1.603, -1.9], [5.637, -2.285, 1.341], [4.846, -2.975, 2.787], [4.47, -3.589, 1.162], [2.268, 0.329, 0.913], [2.619, 0.128, -0.817], [-0.061, 0.568, -0.285], [-0.388, -2.83, -0.205], [-3.221, -0.882, 0.21], [-2.995, -0.969, -1.52], [-2.815, 1.23, 1.433], [-2.729, 3.694, 1.323], [-2.418, 4.827, -0.857], [-2.202, 3.479, -2.921], [-2.287, 1.015, -2.804]],
 "forces": [[10.0, -10.0, 16.0], [2.0, 1.0, -14.0], [-1.0, -2.0, 14.0], [-14.0, 15.0, -18.0], [1.0, -15.0, 26.0], [17.0, 53.0, 2.0], [-3.0, -32.0, 2.0], [-7.0, -49.0, 5.0], [-19.0, 12.0, -7.0], [-5.0, 1.0, -7.0], [-11.0, -24.0, 70.0], [-26.0, -441.0, 98.0], [-1.0, 34.0, 14.0], [-56.0, 125.0, 456.0], [-265.0, 537.0, 2356.0], [827.0, 3003.0, -6039.0], [-186.0, -2168.0, 986.0], [-6.0, 1.0, 4.0], [2.0, 5.0, -9.0], [-3.0, -1.0, -1.0], [1.0, -3.0, -9.0], [7.0, 4.0, -8.0], [7.0, 31.0, -2.0], [12.0, -10.0, 2.0], [-2.0, -12.0, 2.0], [0.0, -2.0, -8.0], [1.0, -2.0, -1.0], [-8.0, -33.0, 56.0], [17.0, -103.0, -182.0], [-299.0, -1129.0, 2224.0], [9.0, 214.0, -26.0]]}

Bond to hydrogen, length, relaxed length, force on H away from its neighbour:
C1–H18 1.087 1.087 -6
C1–H19 1.084 1.084 -10
C1–H20 1.089 1.089 2
C5–H21 1.090 1.090 -9
C5–H22 1.088 1.088 10
C8–H23 1.077 1.077 31
O10–H24 0.989 0.989 15
C11–H25 1.092 1.092 6
C11–H26 1.092 1.092 7
C13–H27 1.082 1.082 0
C14–H28 1.081 1.081 30
C15–H29 1.081 1.081 -94
C16–H30 1.188 1.080 -2512
C17–H31 1.083 1.083 -94

c1coc(-c2nccc([C@H]3CO3)n2)c1

Energy above the relaxed shape: 1176 meV

{"atoms": ["C", "C", "O", "C", "C", "N", "C", "C", "C", "C", "C", "O", "N", "C", "H", "H", "H", "H", "H", "H", "H", "H"],
 "positions": [[-1.029, 1.827, 3.684], [-1.992, 0.997, 3.202], [-1.516, 0.299, 1.814], [-0.348, 0.887, 1.781], [0.333, 0.414, 0.585], [1.54, 0.949, 0.359], [2.174, 0.513, -0.726], [1.632, -0.431, -1.585], [0.371, -0.91, -1.255], [-0.335, -1.907, -2.095], [-0.563, -1.645, -3.521], [0.447, -2.556, -3.094], [-0.286, -0.5, -0.169], [0.048, 1.757, 2.753], [-1.084, 2.41, 4.585], [-2.971, 0.726, 3.549], [3.153, 0.935, -0.911], [2.158, -0.795, -2.455], [-1.035, -2.537, -1.563], [-1.414, -2.097, -4.011], [-0.193, -0.719, -3.944], [0.993, 2.266, 2.783]],
 "forces": [[-587.0, -1079.0, -1145.0], [11.0, -1201.0, -1770.0], [-2726.0, 2756.0, 6108.0], [1828.0, -422.0, -1974.0], [1214.0, 440.0, -312.0], [102.0, -89.0, -171.0], [75.0, 47.0, -20.0], [8.0, -16.0, -24.0], [15.0, 23.0, 24.0], [-1.0, 13.0, -17.0], [24.0, 10.0, 15.0], [-6.0, -9.0, -13.0], [137.0, 30.0, -50.0], [66.0, -199.0, -339.0], [-117.0, -31.0, 40.0], [-14.0, -207.0, -290.0], [3.0, -10.0, -8.0], [-7.0, 4.0, 10.0], [-6.0, -6.0, 9.0], [-11.0, -7.0, -8.0], [-4.0, -4.0, 5.0], [-5.0, -43.0, -69.0]]}

Bond to hydrogen, length, relaxed length, force on H away from its neighbour:
C1–H15 1.075 1.075 23
C2–H16 1.073 1.073 -29
C7–H17 1.082 1.082 0
C8–H18 1.080 1.080 -13
C10–H19 1.082 1.082 12
C11–H20 1.081 1.081 15
C11–H21 1.083 1.083 -7
C14–H22 1.074 1.074 -27

C[S@](=O)[C@H]1CCC=C[C@H]1B(O)O

Energy above the relaxed shape: 1037 meV

{"atoms": ["C", "S", "O", "C", "C", "C", "C", "C", "C", "B", "O", "O", "H", "H", "H", "H", "H", "H", "H", "H", "H", "H", "H", "H", "H"],
 "positions": [[-0.088, 1.082, -2.499], [-1.218, -0.221, -1.99], [-2.506, 0.449, -1.62], [-0.454, -0.786, -0.43], [1.001, -0.785, -0.318], [1.585, -1.693, 0.677], [0.891, -1.331, 1.958], [-0.227, -0.599, 2.011], [-0.916, -0.007, 0.811], [-0.709, 1.588, 0.761], [-1.52, 2.386, 0.037], [0.3, 2.192, 1.451], [-0.558, 1.526, -3.373], [0.038, 1.835, -1.727], [0.861, 0.633, -2.785], [-0.854, -1.802, -0.35], [1.488, 0.129, -0.469], [1.386, -1.335, -1.443], [2.661, -1.548, 0.781], [1.441, -2.76, 0.483], [1.313, -1.716, 2.878], [-0.668, -0.387, 2.979], [-1.993, -0.166, 0.915], [-2.129, 1.855, -0.509], [0.813, 1.556, 1.955]],
 "forces": [[43.0, -31.0, -3.0], [146.0, 78.0, -117.0], [103.0, -70.0, 45.0], [-1318.0, 614.0, 1303.0], [2345.0, -3624.0, -7021.0], [-89.0, 37.0, 1898.0], [244.0, -431.0, 755.0], [-3.0, -23.0, -5.0], [-879.0, 106.0, 134.0], [-26.0, -37.0, -3.0], [-14.0, 11.0, -26.0], [12.0, 6.0, 23.0], [-4.0, 2.0, -3.0], [-17.0, 14.0, 7.0], [-16.0, -19.0, 14.0], [160.0, -6.0, -2.0], [379.0, 1636.0, 597.0], [-817.0, 1369.0, 2519.0], [-43.0, 85.0, -84.0], [-136.0, 169.0, -254.0], [-61.0, 14.0, 117.0], [14.0, 1.0, -29.0], [-25.0, 77.0, 125.0], [14.0, 13.0, 22.0], [-12.0, 10.0, -10.0]]}

Bond to hydrogen, length, relaxed length, force on H away from its neighbour:
C1–H13 1.087 1.087 5
C1–H14 1.086 1.086 13
C1–H15 1.088 1.088 -10
C4–H16 1.095 1.095 -53
C5–H17 1.047 1.093 1519
C5–H18 1.310 1.092 -2978
C6–H19 1.091 1.091 -39
C6–H20 1.094 1.094 -102
C7–H21 1.083 1.083 71
C8–H22 1.085 1.085 -31
C9–H23 1.094 1.094 25
O11–H24 0.975 0.975 -28
O12–H25 0.960 0.960 -18

C=CC/C=C/[C@H](OC=C)OC(C)=O

Energy above the relaxed shape: 1288 meV

{"atoms": ["C", "C", "C", "C", "C", "C", "O", "C", "C", "O", "C", "C", "O", "H", "H", "H", "H", "H", "H", "H", "H", "H", "H", "H", "H", "H", "H"],
 "positions": [[-0.059, 3.272, -3.596], [-0.773, 2.45, -3.018], [-0.721, 2.485, -1.517], [-0.186, 1.2, -0.958], [-0.881, 0.371, -0.182], [-0.294, -0.887, 0.348], [-1.173, -1.937, 0.082], [-0.684, -3.202, 0.231], [0.54, -3.569, 0.608], [-0.186, -0.792, 1.781], [1.044, -0.595, 2.295], [0.986, -0.556, 3.791], [2.042, -0.478, 1.63], [-0.141, 3.186, -4.887], [0.58, 4.018, -3.403], [-1.416, 1.694, -3.455], [-0.084, 3.316, -1.205], [-1.72, 2.663, -1.113], [0.833, 0.941, -1.228], [-1.902, 0.587, 0.114], [0.695, -1.076, -0.064], [-1.451, -3.92, -0.012], [1.329, -2.879, 0.864], [0.756, -4.625, 0.649], [0.639, -1.519, 4.16], [1.972, -0.336, 4.185], [0.271, 0.199, 4.112]],
 "forces": [[1112.0, 1337.0, -10701.0], [-3181.0, -3713.0, 4863.0], [-434.0, -517.0, 671.0], [-45.0, 65.0, 65.0], [-10.0, -29.0, 7.0], [-28.0, -2.0, 13.0], [-3.0, -13.0, -4.0], [23.0, 25.0, 11.0], [-13.0, -12.0, -9.0], [-16.0, -8.0, -7.0], [7.0, 9.0, -24.0], [17.0, 24.0, 29.0], [4.0, -7.0, 5.0], [351.0, 366.0, 3513.0], [2021.0, 2340.0, 1755.0], [196.0, 233.0, -235.0], [-39.0, -44.0, -23.0], [-4.0, -13.0, 85.0], [12.0, -8.0, -1.0], [26.0, -1.0, 2.0], [19.0, -5.0, -9.0], [-7.0, -9.0, -1.0], [-3.0, 1.0, 0.0], [3.0, 3.0, 3.0], [0.0, -5.0, 3.0], [-18.0, -10.0, -5.0], [5.0, -8.0, -6.0]]}

Bond to hydrogen, length, relaxed length, force on H away from its neighbour:
C1–H14 1.296 1.079 -3545
C1–H15 1.001 1.083 3372
C2–H16 1.084 1.084 -184
C3–H17 1.093 1.093 -63
C3–H18 1.092 1.092 33
C4–H19 1.086 1.086 13
C5–H20 1.085 1.085 -24
C6–H21 1.088 1.088 22
C8–H22 1.078 1.078 11
C9–H23 1.079 1.079 -2
C9–H24 1.079 1.079 -2
C12–H25 1.088 1.088 5
C12–H26 1.084 1.084 -20
C12–H27 1.088 1.088 -11

CCC/N=C\CO

Energy above the relaxed shape: 1903 meV

{"atoms": ["C", "C", "C", "N", "C", "C", "O", "H", "H", "H", "H", "H", "H", "H", "H", "H", "H", "H"],
 "positions": [[-0.396, -1.93, -0.674], [-1.571, -1.047, -0.24], [-1.254, 0.256, 0.327], [-0.637, 1.086, -0.724], [0.602, 1.479, -0.575], [1.525, 1.261, 0.52], [2.674, 1.913, 0.351], [0.142, -2.145, 0.247], [0.24, -1.426, -1.285], [-0.651, -2.842, -1.031], [-2.299, -1.035, -1.256], [-2.386, -1.659, 0.474], [-0.702, 0.023, 1.137], [-2.204, 0.826, 0.578], [1.029, 2.108, -1.36], [1.032, 1.546, 1.501], [1.562, 0.087, 0.715], [3.386, 1.646, 1.06]],
 "forces": [[-825.0, 1580.0, 4302.0], [-5383.0, -4105.0, -2959.0], [-2514.0, 2448.0, -2832.0], [2269.0, 512.0, 603.0], [-2479.0, 253.0, -1620.0], [-2512.0, -3776.0, 4015.0], [4745.0, 344.0, 1230.0], [512.0, -101.0, 143.0], [1670.0, 1381.0, -1970.0], [-1108.0, -2495.0, -1410.0], [1804.0, 742.0, 2489.0], [2483.0, 1435.0, -1374.0], [2128.0, 80.0, 3113.0], [1138.0, -846.0, 100.0], [-252.0, -154.0, -95.0], [166.0, 88.0, -845.0], [587.0, 1863.0, -713.0], [-2428.0, 752.0, -2178.0]]}

Bond to hydrogen, length, relaxed length, force on H away from its neighbour:
C1–H8 1.088 1.090 394
C1–H9 1.016 1.089 2916
C1–H10 1.012 1.089 3025
C2–H11 1.250 1.090 -3067
C2–H12 1.244 1.092 -3120
C3–H13 1.008 1.096 3650
C3–H14 1.136 1.091 -1354
C5–H15 1.093 1.089 -119
C6–H16 1.134 1.093 -781
C6–H17 1.191 1.094 -1935
O7–H18 1.040 0.958 -3341

C/[N+]([O-])=C\[S@](C)=O

Energy above the relaxed shape: 1052 meV

{"atoms": ["C", "N", "O", "C", "S", "C", "O", "H", "H", "H", "H", "H", "H", "H"],
 "positions": [[-0.269, 2.09, 0.848], [0.439, 1.461, -0.287], [1.203, 2.194, -0.902], [0.443, 0.069, -0.523], [-0.644, -0.962, 0.475], [0.117, -2.448, -0.101], [-1.943, -0.793, -0.214], [-0.594, 1.348, 1.57], [0.328, 2.727, 1.299], [-1.048, 2.557, 0.274], [1.094, -0.177, -1.249], [-0.534, -3.212, 0.316], [0.102, -2.506, -1.279], [1.176, -2.518, 0.215]],
 "forces": [[-2885.0, -3405.0, -2757.0], [1007.0, -4857.0, 1224.0], [630.0, 1354.0, -1221.0], [-2389.0, 4397.0, 4021.0], [537.0, 1614.0, -1683.0], [454.0, -683.0, -2328.0], [-387.0, -534.0, 538.0], [-413.0, -61.0, -251.0], [2995.0, 3122.0, 1708.0], [-855.0, 535.0, 745.0], [1883.0, -1227.0, -2411.0], [350.0, -419.0, -84.0], [-219.0, 203.0, 2329.0], [-707.0, -40.0, 169.0]]}

Bond to hydrogen, length, relaxed length, force on H away from its neighbour:
C1–H8 1.085 1.085 -2
C1–H9 0.983 1.083 4627
C1–H10 1.074 1.085 454
C4–H11 1.006 1.082 3260
C6–H12 1.087 1.087 53
C6–H13 1.180 1.087 -2333
C6–H14 1.107 1.088 -625

C=C[C@H](OC/C=C\Cl)S(C)(=O)=O

Energy above the relaxed shape: 381 meV

{"atoms": ["C", "C", "C", "O", "C", "C", "C", "Cl", "S", "C", "O", "O", "H", "H", "H", "H", "H", "H", "H", "H", "H", "H", "H"],
 "positions": [[-0.623, -2.737, 0.397], [-0.024, -1.929, 1.269], [0.017, -0.442, 1.116], [-0.618, -0.037, -0.055], [-1.153, 1.293, -0.026], [-2.028, 1.43, -1.222], [-1.856, 2.299, -2.214], [-0.561, 3.434, -2.294], [1.746, 0.132, 1.137], [2.431, -0.581, -0.323], [1.731, 1.557, 0.972], [2.374, -0.45, 2.289], [-1.124, -2.342, -0.474], [-0.625, -3.677, 0.534], [0.484, -2.316, 2.142], [-0.398, 0.051, 2.005], [-1.743, 1.412, 0.889], [-0.351, 2.026, -0.026], [-2.876, 0.761, -1.296], [-2.527, 2.36, -3.057], [1.846, -0.255, -1.178], [3.447, -0.196, -0.38], [2.432, -1.662, -0.227]],
 "forces": [[18.0, 6465.0, -924.0], [-40.0, 75.0, -84.0], [15.0, -3.0, 38.0], [0.0, -2.0, -17.0], [-27.0, -17.0, 20.0], [0.0, -14.0, 21.0], [-15.0, 5.0, -30.0], [1.0, 8.0, -1.0], [-21.0, -22.0, 6.0], [37.0, 12.0, 6.0], [10.0, 23.0, 1.0], [3.0, 4.0, -4.0], [23.0, 85.0, 17.0], [-14.0, -6633.0, 968.0], [-4.0, 2.0, -1.0], [4.0, 7.0, -2.0], [13.0, 3.0, -19.0], [8.0, 12.0, 6.0], [8.0, 1.0, -2.0], [13.0, 1.0, 12.0], [-5.0, 4.0, -3.0], [-23.0, -14.0, -5.0], [-3.0, -3.0, -4.0]]}

Bond to hydrogen, length, relaxed length, force on H away from its neighbour:
C1–H13 1.080 1.080 7
C1–H14 0.950 1.080 6703
C2–H15 1.082 1.082 -3
C3–H16 1.098 1.098 0
C5–H17 1.095 1.095 -23
C5–H18 1.087 1.087 14
C6–H19 1.083 1.083 -7
C7–H20 1.079 1.079 -17
C10–H21 1.086 1.086 6
C10–H22 1.088 1.088 -26
C10–H23 1.085 1.085 3